# Reaction enthalpies from bond strengths, calculated (isolated molecules, 298.15 K, bond dissociation enthalpies in kJ/mol, ±2 kJ/mol)

CC#CC(N)Cc1ccncc1 + Br (hydrogen bromide) → CC#CBr + NCCc1ccncc1: ΔH 68 kJ/mol
  broken: C-C in CC#CC(N)Cc1ccncc1 488, Br-H in Br (hydrogen bromide) 365
  formed: C-Br in CC#CBr 400, C-H in NCCc1ccncc1 385